Reaction enthalpies from bond strengths (computed, gas phase, 298.15 K, bond dissociation enthalpies in kJ/mol, ±1.8 kJ/mol):

O=C(Cl)C1CO1 + [H][H] -> C1CO1 + O=CCl: ΔH -9.2 kJ/mol
  broken: C-C in O=C(Cl)C1CO1 371.7, H-H in [H][H] 435.4
  formed: C-H in C1CO1 434.8, C-H in O=CCl 381.5

C#CC(C)(C)CC + Cl -> C#CC(C)(C)Cl + CC: ΔH 29.1 kJ/mol
  broken: C-C in C#CC(C)(C)CC 316.2, Cl-H in Cl 431.1
  formed: C-Cl in C#CC(C)(C)Cl 295.4, C-H in CC 422.8